# Conformers of C=C(C)C[C@@H](C#N)[Si](C)(C)C, computed (gas phase, atoms numbered as in the SMILES, hydrogens last, from a machine-learned potential, ±0.004 eV)

conformer: shape | energy above the lowest (eV)
- 1: C1-C2-C4-C5 -109°; C2-C4-C5-C6 63°; C4-C5-Si8-C9 -178° | 0.000
- 2: C1-C2-C4-C5 1°; C2-C4-C5-C6 68°; C4-C5-Si8-C9 -178° | 0.003
- 3: C1-C2-C4-C5 124°; C2-C4-C5-C6 176°; C4-C5-Si8-C9 74° | 0.004
- 4: C1-C2-C4-C5 -12°; C2-C4-C5-C6 158°; C4-C5-Si8-C9 59° | 0.070
- 5: C1-C2-C4-C5 -53°; C2-C4-C5-C6 172°; C4-C5-Si8-C9 68° | 0.088